Calculated tautomeric equilibria (isolated molecules, 298.15 K, machine-learned potential, ±0.4 kcal/mol)

| tautomer A | tautomer B | ΔH (A to B) (kcal/mol) | ΔG (A to B) (kcal/mol) | B at equilibrium (%) |
| --- | --- | --- | --- | --- |
| Oc1c[nH]c(C2CC2)n1 | OC1=NC(C2CC2)=NC1 | 5.0 | 5.3 | <1 |
| Oc1c[nH]c(C2CC2)n1 | O=C1CN=C(C2CC2)N1 | -6.4 | -6.4 | >99 |
| Oc1c[nH]c(C2CC2)n1 | O=C1CNC(C2CC2)=N1 | -3.1 | -3.2 | >99 |
| Oc1c[nH]c(C2CC2)n1 | Oc1cnc(C2CC2)[nH]1 | 5.4 | 5.1 | <1 |